**Heats of reaction (calculated, gas phase, 298.15 K, ±0.03 eV)**

reaction	type	reaction enthalpy (eV)	ΔG (eV)	log10 K
C#CN1CCN(F)C(Cl)C1 + hydrogen chloride, Cl = C#CN1CCN(F)CC1 + chlorine, ClCl	reverse of the chlorination of a saturated carbon	1.243	1.212	-20.5
C#CN1CCN(F)CC1Cl + hydrogen chloride, Cl = C#CN1CCN(F)CC1 + chlorine, ClCl	reverse of the chlorination of a saturated carbon	1.257	1.229	-20.8
C=CN1CCN(F)CC1 = C#CN1CCN(F)CC1 + hydrogen, [H][H]	reverse of the hydrogenation of the C#C bond to C=C	2.043	1.640	-27.7
C#CN1CCN(N)CC1Cl + hydrogen chloride, Cl = C#CN1CCN(N)CC1 + chlorine, ClCl	reverse of the chlorination of a saturated carbon	1.366	1.340	-22.7
C=CN1CCN(N)CC1 = C#CN1CCN(N)CC1 + hydrogen, [H][H]	reverse of the hydrogenation of the C#C bond to C=C	2.032	1.628	-27.5
C#CN1CCN(N)C(Cl)C1 + hydrogen chloride, Cl = C#CN1CCN(N)CC1 + chlorine, ClCl	reverse of the chlorination of a saturated carbon	1.485	1.458	-24.7
C=CN1CCN(NC(C)=O)CC1 = C#CN1CCN(NC(C)=O)CC1 + hydrogen, [H][H]	reverse of the hydrogenation of the C#C bond to C=C	2.040	1.638	-27.7
C#CN1CCN(NC(C)=O)C(Cl)C1 + hydrogen chloride, Cl = C#CN1CCN(NC(C)=O)CC1 + chlorine, ClCl	reverse of the chlorination of a saturated carbon	1.282	1.241	-21.0
C#CN1CCN(N)CC1 + acetic acid, CC(=O)O = C#CN1CCN(NC(C)=O)CC1 + water, O	reverse of the hydrolysis of the C(=O)-N bond	-0.148	-0.090	1.5
C#CN1CCN(NC(C)=O)CC1Cl + hydrogen chloride, Cl = C#CN1CCN(NC(C)=O)CC1 + chlorine, ClCl	reverse of the chlorination of a saturated carbon	1.204	1.179	-19.9
C#CN1CCN(NC=O)CC1 + ethane, CC = C#CN1CCN(NC(C)=O)CC1 + methane, C	reverse of the exchange of groups with methane	-0.379	-0.355	6.0
C=CN1CCN(OC(C)=O)CC1 = C#CN1CCN(OC(C)=O)CC1 + hydrogen, [H][H]	reverse of the hydrogenation of the C#C bond to C=C	2.036	1.634	-27.6
C#CN1CCN(OC(=O)CCl)CC1 + hydrogen chloride, Cl = C#CN1CCN(OC(C)=O)CC1 + chlorine, ClCl	reverse of the chlorination of a saturated carbon	0.979	0.932	-15.7
C#CN1CCN(OC=O)CC1 + ethane, CC = C#CN1CCN(OC(C)=O)CC1 + methane, C	reverse of the exchange of groups with methane	-0.421	-0.400	6.8
C=CN1CCN(S)CC1 = C#CN1CCN(S)CC1 + hydrogen, [H][H]	reverse of the hydrogenation of the C#C bond to C=C	2.035	1.631	-27.6
C#CN1CCN(S)CC1Cl + hydrogen chloride, Cl = C#CN1CCN(S)CC1 + chlorine, ClCl	reverse of the chlorination of a saturated carbon	1.200	1.167	-19.7
C#CN1CCN(S)C(Cl)C1 + hydrogen chloride, Cl = C#CN1CCN(S)CC1 + chlorine, ClCl	reverse of the chlorination of a saturated carbon	1.428	1.400	-23.7
C#CN1CCN(SCCl)CC1 + hydrogen chloride, Cl = C#CN1CCN(SC)CC1 + chlorine, ClCl	reverse of the chlorination of a saturated carbon	1.155	1.129	-19.1
C=CN1CCN(SC)CC1 = C#CN1CCN(SC)CC1 + hydrogen, [H][H]	reverse of the hydrogenation of the C#C bond to C=C	2.031	1.628	-27.5
C#CN1CCN(SC)CC1Cl + hydrogen chloride, Cl = C#CN1CCN(SC)CC1 + chlorine, ClCl	reverse of the chlorination of a saturated carbon	1.240	1.213	-20.5
C=CN1CCN(C(=O)OC)CC1 + water, O = C=CN1CCN(C(=O)O)CC1 + methanol, CO	reverse of the esterification with methanol	0.177	0.125	-2.1
O=C(O)N1CCN(CCO)CC1 = C=CN1CCN(C(=O)O)CC1 + water, O	reverse of the addition of water to the C=C bond	0.252	-0.238	4.0
O=C(O)N1CCN(CCCl)CC1 = C=CN1CCN(C(=O)O)CC1 + hydrogen chloride, Cl	reverse of the addition of hydrogen chloride to the C=C bond	0.408	-0.034	0.6
CC(Br)N1CCN(C(=O)O)CC1 = C=CN1CCN(C(=O)O)CC1 + hydrogen bromide, Br	reverse of the addition of hydrogen bromide to the C=C bond	0.876	0.409	-6.9
CC(Cl)N1CCN(C(=O)O)CC1 = C=CN1CCN(C(=O)O)CC1 + hydrogen chloride, Cl	reverse of the addition of hydrogen chloride to the C=C bond	0.753	0.286	-4.8
C=CN1CCN(C(=O)O)CC1Cl + hydrogen chloride, Cl = C=CN1CCN(C(=O)O)CC1 + chlorine, ClCl	reverse of the chlorination of a saturated carbon	1.461	1.430	-24.2
O=C(O)N1CCN(C(Br)CBr)CC1 = C=CN1CCN(C(=O)O)CC1 + bromine, BrBr	reverse of the addition of bromine to the C=C bond	1.187	0.695	-11.7
O=C(O)N1CCN(C2CC=CCC2)CC1 = C=CN1CCN(C(=O)O)CC1 + 1,3-butadiene, C=CC=C	reverse of the Diels-Alder reaction with 1,3-butadiene	1.431	0.775	-13.1
C=CN1CCN(C(C)(C)CCl)CC1 + hydrogen chloride, Cl = C=CN1CCN(C(C)(C)C)CC1 + chlorine, ClCl	reverse of the chlorination of a saturated carbon	1.209	1.167	-19.7
CC(Cl)N1CCN(C(C)(C)C)CC1 = C=CN1CCN(C(C)(C)C)CC1 + hydrogen chloride, Cl	reverse of the addition of hydrogen chloride to the C=C bond	0.756	0.287	-4.8
CC(C)(C)N1CCN(C2CC=CCC2)CC1 = C=CN1CCN(C(C)(C)C)CC1 + 1,3-butadiene, C=CC=C	reverse of the Diels-Alder reaction with 1,3-butadiene	1.463	0.813	-13.7
C=CN1CCN(C(C)C)CC1 + ethane, CC = C=CN1CCN(C(C)(C)C)CC1 + methane, C	reverse of the exchange of groups with methane	-0.157	-0.093	1.6
CC(C)(C)N1CCN(CCO)CC1 = C=CN1CCN(C(C)(C)C)CC1 + water, O	reverse of the addition of water to the C=C bond	0.251	-0.243	4.1
CCN1CCN(C(C)(C)C)CC1 = C=CN1CCN(C(C)(C)C)CC1 + hydrogen, [H][H]	reverse of the hydrogenation of the C=C bond	1.095	0.727	-12.3
CC(C)(C)N1CCN(CCBr)CC1 = C=CN1CCN(C(C)(C)C)CC1 + hydrogen bromide, Br	reverse of the addition of hydrogen bromide to the C=C bond	0.504	0.050	-0.8
CC(O)N1CCN(C(C)(C)C)CC1 = C=CN1CCN(C(C)(C)C)CC1 + water, O	reverse of the addition of water to the C=C bond	0.488	-0.007	0.1
CC(=O)N1CCN(CCO)CC1 = C=CN1CCN(C(C)=O)CC1 + water, O	reverse of the addition of water to the C=C bond	0.118	-0.378	6.4
CC(=O)N1CCN(C2CC=CCC2)CC1 = C=CN1CCN(C(C)=O)CC1 + 1,3-butadiene, C=CC=C	reverse of the Diels-Alder reaction with 1,3-butadiene	1.484	0.839	-14.2
CC(=O)N1CCN(C(C)Br)CC1 = C=CN1CCN(C(C)=O)CC1 + hydrogen bromide, Br	reverse of the addition of hydrogen bromide to the C=C bond	0.877	0.409	-6.9
CCN1CCN(C(C)=O)CC1 = C=CN1CCN(C(C)=O)CC1 + hydrogen, [H][H]	reverse of the hydrogenation of the C=C bond	1.118	0.750	-12.7
CC(=O)N1CCN(C(C)O)CC1 = C=CN1CCN(C(C)=O)CC1 + water, O	reverse of the addition of water to the C=C bond	0.509	0.011	-0.2
C=CN1CCN(C(=O)CCl)CC1 + hydrogen chloride, Cl = C=CN1CCN(C(C)=O)CC1 + chlorine, ClCl	reverse of the chlorination of a saturated carbon	1.089	1.053	-17.8
CC(=O)N1CCN(CCCl)CC1 = C=CN1CCN(C(C)=O)CC1 + hydrogen chloride, Cl	reverse of the addition of hydrogen chloride to the C=C bond	0.404	-0.039	0.7
C=CN1CCN(C=O)CC1 + ethane, CC = C=CN1CCN(C(C)=O)CC1 + methane, C	reverse of the exchange of groups with methane	-0.286	-0.251	4.3
C=CN1CCN(C(F)(F)F)CC1Cl + hydrogen chloride, Cl = C=CN1CCN(C(F)(F)F)CC1 + chlorine, ClCl	reverse of the chlorination of a saturated carbon	1.297	1.270	-21.5
OCCN1CCN(C(F)(F)F)CC1 = C=CN1CCN(C(F)(F)F)CC1 + water, O	reverse of the addition of water to the C=C bond	0.250	-0.243	4.1
CCN1CCN(C(F)(F)F)CC1 = C=CN1CCN(C(F)(F)F)CC1 + hydrogen, [H][H]	reverse of the hydrogenation of the C=C bond	1.122	0.753	-12.7
CC(Cl)N1CCN(C(F)(F)F)CC1 = C=CN1CCN(C(F)(F)F)CC1 + hydrogen chloride, Cl	reverse of the addition of hydrogen chloride to the C=C bond	0.750	0.281	-4.7
FC(F)(F)N1CCN(C2CC=CCC2)CC1 = C=CN1CCN(C(F)(F)F)CC1 + 1,3-butadiene, C=CC=C	reverse of the Diels-Alder reaction with 1,3-butadiene	1.397	0.745	-12.6
CC(O)N1CCN(C(F)(F)F)CC1 = C=CN1CCN(C(F)(F)F)CC1 + water, O	reverse of the addition of water to the C=C bond	0.507	0.012	-0.2
C=CN1CCN(C(F)(F)F)C(Cl)C1 + hydrogen chloride, Cl = C=CN1CCN(C(F)(F)F)CC1 + chlorine, ClCl	reverse of the chlorination of a saturated carbon	1.306	1.277	-21.6
FC(F)(F)N1CCN(CCCl)CC1 = C=CN1CCN(C(F)(F)F)CC1 + hydrogen chloride, Cl	reverse of the addition of hydrogen chloride to the C=C bond	0.405	-0.043	0.7
CCN1CCN(C(N)=O)CC1 = C=CN1CCN(C(N)=O)CC1 + hydrogen, [H][H]	reverse of the hydrogenation of the C=C bond	1.113	0.754	-12.7
CC(Br)N1CCN(C(N)=O)CC1 = C=CN1CCN(C(N)=O)CC1 + hydrogen bromide, Br	reverse of the addition of hydrogen bromide to the C=C bond	0.875	0.405	-6.9
CC(O)N1CCN(C(N)=O)CC1 = C=CN1CCN(C(N)=O)CC1 + water, O	reverse of the addition of water to the C=C bond	0.513	0.016	-0.3
C=CN1CCN(C(=O)O)CC1 + ammonia, N = C=CN1CCN(C(N)=O)CC1 + water, O	reverse of the hydrolysis of the C(=O)-N bond	0.087	0.092	-1.6
NC(=O)N1CCN(C(Br)CBr)CC1 = C=CN1CCN(C(N)=O)CC1 + bromine, BrBr	reverse of the addition of bromine to the C=C bond	1.145	0.674	-11.4
NC(=O)N1CCN(CCO)CC1 = C=CN1CCN(C(N)=O)CC1 + water, O	reverse of the addition of water to the C=C bond	0.246	-0.235	4.0
CC(Cl)N1CCN(C(N)=O)CC1 = C=CN1CCN(C(N)=O)CC1 + hydrogen chloride, Cl	reverse of the addition of hydrogen chloride to the C=C bond	0.759	0.300	-5.1
C=CN1CCN(C(N)=O)C(Cl)C1 + hydrogen chloride, Cl = C=CN1CCN(C(N)=O)CC1 + chlorine, ClCl	reverse of the chlorination of a saturated carbon	1.448	1.419	-24.0
CN1CCN(CCCl)CC1 = C=CN1CCN(C)CC1 + hydrogen chloride, Cl	reverse of the addition of hydrogen chloride to the C=C bond	0.401	-0.037	0.6
CC(Br)N1CCN(C)CC1 = C=CN1CCN(C)CC1 + hydrogen bromide, Br	reverse of the addition of hydrogen bromide to the C=C bond	0.884	0.424	-7.2
CC(O)N1CCN(C)CC1 = C=CN1CCN(C)CC1 + water, O	reverse of the addition of water to the C=C bond	0.491	-0.002	0.0
C=CN1CCN(CCl)CC1 + hydrogen chloride, Cl = C=CN1CCN(C)CC1 + chlorine, ClCl	reverse of the chlorination of a saturated carbon	1.465	1.447	-24.5
CN1CCN(CCBr)CC1 = C=CN1CCN(C)CC1 + hydrogen bromide, Br	reverse of the addition of hydrogen bromide to the C=C bond	0.501	0.057	-1.0
CN1CCN(C2CC=CCC2)CC1 = C=CN1CCN(C)CC1 + 1,3-butadiene, C=CC=C	reverse of the Diels-Alder reaction with 1,3-butadiene	1.465	0.824	-13.9
C=CN1CCN(C)C(Cl)C1 + hydrogen chloride, Cl = C=CN1CCN(C)CC1 + chlorine, ClCl	reverse of the chlorination of a saturated carbon	1.325	1.303	-22.0
CCN1CCN(C)CC1 = C=CN1CCN(C)CC1 + hydrogen, [H][H]	reverse of the hydrogenation of the C=C bond	1.097	0.729	-12.3